Distorted molecules: calculated positions (Å) and forces (eV/Å, ±0.009); atoms in the order of the SMILES, hydrogens last

**N#C/C=C/C=C\F**

Energy above the relaxed shape: 0.87 eV

atom x y z Fx Fy Fz
N1 -0.07 2.47 2.85 0.00 0.01 0.01
C2 -0.21 1.94 1.83 0.00 0.00 -0.01
C3 -0.40 1.31 0.57 -0.02 -0.02 -0.07
C4 0.08 0.08 0.31 0.01 0.10 0.16
C5 -0.10 -0.57 -0.97 0.56 -0.66 0.67
C6 0.36 -1.79 -1.24 1.68 -1.65 2.43
F7 1.17 -2.65 -0.15 -2.54 2.75 -3.34
H8 -0.95 1.87 -0.18 0.00 0.01 0.00
H9 0.62 -0.45 1.08 0.01 -0.06 -0.05
H10 -0.63 -0.06 -1.75 -0.02 -0.06 -0.13
H11 0.25 -2.31 -2.18 0.33 -0.43 0.33

**C/N=C(\C)CCCO**

Energy above the relaxed shape: 1.11 eV

atom x y z Fx Fy Fz
C1 -0.19 -2.54 0.07 -0.01 -0.01 -0.01
N2 -0.27 -1.25 -0.59 -0.01 0.02 0.00
C3 -0.76 -0.27 0.07 -0.10 0.00 0.03
C4 -1.25 -0.35 1.49 0.00 0.05 -0.02
C5 -0.80 1.08 -0.61 -0.88 0.34 0.12
C6 0.45 1.91 -0.27 -1.92 -0.44 0.04
C7 1.57 1.00 -0.54 6.72 5.78 0.25
O8 1.75 0.52 -1.81 -1.37 -1.47 -0.44
H9 0.59 -2.53 0.84 0.00 0.00 0.00
H10 -1.13 -2.83 0.55 0.01 0.01 0.00
H11 0.07 -3.30 -0.66 0.00 0.00 0.00
H12 -1.41 0.64 1.91 0.00 -0.02 -0.01
H13 -2.20 -0.88 1.53 -0.02 -0.01 0.00
H14 -0.55 -0.89 2.12 0.02 -0.01 0.01
H15 -1.69 1.62 -0.31 -0.14 -0.08 -0.04
H16 -0.84 0.92 -1.68 0.02 0.00 0.01
H17 0.43 2.81 -0.88 0.26 -0.17 -0.08
H18 0.43 2.22 0.77 0.15 -0.13 -0.04
H19 2.59 1.82 -0.50 -2.39 -1.87 0.32
H20 1.89 0.39 0.25 -0.34 -1.44 0.92
H21 1.15 -0.23 -1.75 -0.01 -0.56 -1.03

**O=C(O)C/C=C/C=C\c1ccc(F)cc1**

Energy above the relaxed shape: 0.37 eV

atom x y z Fx Fy Fz
O1 -0.90 0.70 -4.70 0.00 -0.02 -0.01
C2 -1.01 1.63 -3.95 -0.02 0.01 0.01
O3 -1.91 2.61 -4.14 0.01 0.00 0.01
C4 -0.16 1.89 -2.73 0.00 0.04 0.02
C5 0.64 0.69 -2.32 0.01 -0.02 -0.02
C6 0.66 0.22 -1.07 0.00 0.00 0.03
C7 1.48 -0.91 -0.68 -0.01 0.01 0.04
C8 1.51 -1.51 0.53 0.10 0.00 0.13
C9 0.64 -1.21 1.68 -1.59 0.24 -1.57
C10 1.08 -1.20 2.95 6.48 -1.36 0.61
C11 0.41 -0.95 4.09 -1.96 0.54 1.30
C12 -0.93 -0.68 3.90 -0.32 0.10 0.30
F13 -1.69 -0.43 4.98 -0.07 0.02 0.01
C14 -1.52 -0.68 2.65 0.02 -0.01 -0.03
C15 -0.72 -0.95 1.54 -0.33 0.03 -0.39
H16 -2.39 2.39 -4.94 0.00 0.00 -0.01
H17 0.50 2.72 -3.00 0.00 -0.01 0.00
H18 -0.80 2.24 -1.93 0.01 -0.01 -0.02
H19 1.21 0.20 -3.10 0.00 0.00 0.00
H20 0.08 0.72 -0.30 -0.01 0.00 0.00
H21 2.17 -1.28 -1.44 -0.02 -0.01 0.02
H22 2.24 -2.29 0.68 0.02 -0.02 0.02
H23 2.24 -1.44 3.09 -2.41 0.50 -0.30
H24 0.83 -0.95 5.08 0.14 -0.05 -0.15
H25 -2.58 -0.50 2.56 0.00 0.00 0.00
H26 -1.18 -0.99 0.56 -0.06 0.01 0.01

**O=C(/C=C/B(O)O)COc1ccccc1**

Energy above the relaxed shape: 2.42 eV

atom x y z Fx Fy Fz
O1 1.93 -1.83 2.33 -2.04 6.96 -5.03
C2 1.56 -0.58 1.44 1.09 -5.02 3.98
C3 0.36 0.26 1.68 1.06 -1.11 0.17
C4 -0.50 -0.02 2.67 -0.22 -0.05 0.25
B5 -1.78 0.83 2.98 -0.09 0.03 0.06
O6 -2.36 1.66 2.07 0.03 0.00 -0.05
O7 -2.33 0.73 4.22 0.05 -0.02 -0.05
C8 2.49 -0.20 0.30 0.08 -0.67 0.56
O9 1.91 0.66 -0.66 -0.01 -0.05 0.26
C10 0.95 0.13 -1.47 -0.14 -0.07 -0.12
C11 0.52 -1.19 -1.42 0.02 -0.01 0.02
C12 -0.48 -1.62 -2.29 0.01 -0.02 0.01
C13 -1.05 -0.75 -3.20 -0.02 0.01 -0.03
C14 -0.61 0.57 -3.25 0.00 0.00 0.00
C15 0.38 1.01 -2.39 0.01 -0.02 0.01
H16 0.22 1.11 1.02 0.13 -0.06 -0.06
H17 -0.26 -0.88 3.29 0.02 0.00 -0.02
H18 -1.96 1.63 1.20 -0.03 0.01 0.01
H19 -3.11 1.28 4.31 -0.01 0.01 0.01
H20 3.32 0.36 0.73 0.01 -0.01 0.00
H21 2.89 -1.11 -0.15 0.03 0.04 -0.01
H22 0.94 -1.90 -0.71 -0.01 0.01 0.00
H23 -0.81 -2.65 -2.24 0.01 0.01 0.00
H24 -1.83 -1.09 -3.87 0.02 0.01 0.01
H25 -1.05 1.26 -3.96 0.00 0.00 0.00
H26 0.74 2.03 -2.41 0.00 0.02 0.00